Enthalpies of isomers (computed, isolated molecules, 298.15 K):

**C8H10O2S (±0.5 kcal/mol)**

isomer	enthalpy above the lowest of these (kcal/mol)
C[C@H](Cc1cccs1)C(=O)O	0.0
Cc1ccccc1S(C)(=O)=O	18.1
OCC/C(O)=C/c1cccs1	27.1
CO/C=C(\O)Cc1cccs1	41.1
C=C[C@H](S/C=C/C=O)C(C)=O	47.3
C#CCCC(=O)/C=C(\O)SC	54.5
COOc1ccc(SC)cc1	84.0
C#C/C=C/[C@H](OC=C)[S@@](C)=O	107.1

**C5H11N (±0.16 kcal/mol)**

isomer	enthalpy above the lowest of these (kcal/mol)
CCC/C=N/C	0.0
CCC/C=N\C	3.7

**C6H9F2NS (±0.2 kcal/mol)**

isomer	enthalpy above the lowest of these (kcal/mol)
C=C[C@H](N)S/C=C\C(F)F	0.0
C=C[C@H](N)S/C=C/C(F)F	0.1

**C7H13NO3S (±0.2 kcal/mol)**

isomer	enthalpy above the lowest of these (kcal/mol)
COC(=O)C/C(=N\CSC)OC	0.0
COC(=O)C/C(=N/CSC)OC	5.3

**C7H9BO4 (±0.2 kcal/mol)**

isomer	enthalpy above the lowest of these (kcal/mol)
OB(O)/C=C(\O)Cc1ccco1	0.0
OB(O)/C=C(/O)Cc1ccco1	3.2

**C8H11NO3Si (±0.6 kcal/mol)**

isomer	enthalpy above the lowest of these (kcal/mol)
NC(=O)CO[SiH2]Oc1ccccc1	0.0
O=C(OC[SiH3])OCc1ccncc1	68.9
COc1ccc([SiH2]C[N+](=O)[O-])cc1	127.7